## Tautomers (computed, gas phase, 298.15 K, ±0.7 kcal/mol)

tautomer A: tautomer B, ΔH (A to B) (kcal/mol), ΔG (A to B) (kcal/mol)
C=NC(=O)C=C1C=CNC=C1: C=NC(=O)Cc1ccncc1, -10.5, -11.1
C=NC(O)=Cc1ccncc1: C=NC(=O)Cc1ccncc1, -9.6, -10.5
C=C(O)Oc1ccc2cc([N+](=O)[O-])oc2c1: CC(=O)Oc1ccc2cc([N+](=O)[O-])oc2c1, -24.6, -25.1
C=C(O)c1ccc2cccc(C(F)(F)F)c2c1: CC(=O)c1ccc2cccc(C(F)(F)F)c2c1, -12.6, -12.9
COC(N)=C(O)OCC(C)C: COC(N)C(=O)OCC(C)C, -26.1, -25.7
COC(=N)C(O)OCC(C)C: COC(N)C(=O)OCC(C)C, -11.2, -11.1
COc1ccc(C2C=CC=C(O)C2)cc1: COc1ccc(C2CC=CC(=O)C2)cc1, -10.6, -10.7
COc1ccc(C2C=C(O)C=CC2)cc1: COc1ccc(C2CC=CC(=O)C2)cc1, -12.2, -12.2
COc1ccc(C2C=CCC(O)=C2)cc1: COc1ccc(C2CC=CC(=O)C2)cc1, -10.9, -10.8
COc1ccc(C2C=CCC(=O)C2)cc1: COc1ccc(C2CC=CC(=O)C2)cc1, -3.0, -2.8
COC(O)=COCOCC(F)(F)F: COC(=O)COCOCC(F)(F)F, -27.1, -26.6